**Calculated enthalpies of isomers (gas phase, 298.15 K)**

**C6H4BrF3N2O2S (±0.03 eV)**

isomer: enthalpy above the lowest of these (eV)
CS(=O)(=O)c1cc(Br)nc(C(F)(F)F)n1: 0.000
CS(=O)(=O)c1cc(C(F)(F)F)nc(Br)n1: 0.018

**C10H19NO2 (±0.01 eV)**

C[C@H]1CC[C@@H](CO)CCN(C=O)C1: 0.000
C[C@H]1CC[C@H](CO)CCN(C=O)C1: 0.032

**C14H24N6O3 (±0.04 eV)**

C[C@]1(Nc2ccc(OCNN)nc2O)CCNC[C@@H](C(N)=O)C1: 0.000
O=C(N[C@H]1CCCOC1)N[C@@H](C[C@H]1CCCOC1)c1nnn[nH]1: 0.240
O=C(O)n1nnnc1OCCCN1CCCCC[C@H]2CCN[C@@H]21: 1.139
OCC[C@]12CCNCC[C@]1(Nc1ncno1)[C@@H](/C=N/O)CCN2: 2.606

**C6H8F3NO (±0.009 eV)**

C=C(/C=C/CN)OC(F)(F)F: 0.000
C=C(/C=C\CN)OC(F)(F)F: 0.158

**C13H18N4O4S (±0.014 eV)**

NCC(=O)c1c(N)cc(O)c(C(=O)[C@H]2CS[C@@H](N)C2)c1NO: 0.000
NCC(=O)c1c(N)cc(O)c(C(=O)[C@H]2CS[C@H](N)C2)c1NO: 0.047

**C10H15NS (±0.02 eV)**

CSCCCc1ccc(N)cc1: 0.000
N[C@H](CS)CCc1ccccc1: 0.065
CSC[C@H](N)Cc1ccccc1: 0.125
CC(C)(C)/C=N/Cc1cccs1: 0.695

**C13H13N3O3 (±0.04 eV)**

NC(=O)[C@H]1NCO[C@@H]1Oc1ccc2ccccc2n1: 0.000
COC(=O)[C@H]1NC[C@H]1Oc1ncc2ccccc2n1: 1.358
O=C(Cc1ccc2ccnnc2c1)N[C@H]1CCOO1: 3.831

**C8H11NO3S (±0.02 eV)**

CS(=O)(=O)OCc1ccc(N)cc1: 0.000
O=S(=O)(Cc1ccccc1)NCO: 0.089
C[C@H](OS(C)(=O)=O)c1ccncc1: 0.279
COc1ccc(CS(N)(=O)=O)cc1: 0.350
COCN[C@H](C(=O)O)c1cccs1: 0.356
CS(=O)(=O)[C@H]1CC[C@@H](CC#N)C1=O: 0.358
CS(=O)(=O)[C@H]1CCC(=O)[C@H](C#N)C1: 0.415
NC(=O)COCOCc1cccs1: 0.431
O=S(=O)(CO)NCc1ccccc1: 0.468
COC[C@H](Nc1cccs1)C(=O)O: 0.472
C[S@](=O)CNC(=O)Cc1ccco1: 0.875
CS(=O)(=O)COCc1ccncc1: 1.040